Computed bond dissociation enthalpy by substituent (gas phase, 298.15 K, machine-learned potential, ±2 kJ/mol)

| substituent | molecule | product | bond dissociation enthalpy (kJ/mol) |
| --- | --- | --- | --- |
| H | N#Cc1ccc(CCN=O)cc1 | N#Cc1ccc([CH]CN=O)cc1 + [H] | 364.6 |
| bromo | N#Cc1ccc(CC(Br)N=O)cc1 | N#Cc1ccc([CH]C(Br)N=O)cc1 + [H] | 365.3 |
| dimethylphosphino | CP(C)C(Cc1ccc(C#N)cc1)N=O | CP(C)C([CH]c1ccc(C#N)cc1)N=O + [H] | 366.5 |
| isopropenyl | C=C(C)C(Cc1ccc(C#N)cc1)N=O | C=C(C)C([CH]c1ccc(C#N)cc1)N=O + [H] | 371.4 |
| 2-oxopropyl | CC(=O)CC(Cc1ccc(C#N)cc1)N=O | CC(=O)CC([CH]c1ccc(C#N)cc1)N=O + [H] | 372.9 |
| vinyl | C=CC(Cc1ccc(C#N)cc1)N=O | C=CC([CH]c1ccc(C#N)cc1)N=O + [H] | 373.5 |
| nitro | N#Cc1ccc(CC(N=O)[N+](=O)[O-])cc1 | N#Cc1ccc([CH]C(N=O)[N+](=O)[O-])cc1 + [H] | 377.6 |
| chloro | N#Cc1ccc(CC(Cl)N=O)cc1 | N#Cc1ccc([CH]C(Cl)N=O)cc1 + [H] | 378.0 |
| methoxy | COC(Cc1ccc(C#N)cc1)N=O | COC([CH]c1ccc(C#N)cc1)N=O + [H] | 379.4 |

| substituent | molecule | product | bond dissociation enthalpy (kJ/mol) |
| --- | --- | --- | --- |
| H | C[Si](C)(C)CC=O | C[Si](C)(C)[CH]C=O + [H] | 392.1 |
| dimethylphosphino | CP(C)C(=O)C[Si](C)(C)C | CP(C)C(=O)[CH][Si](C)(C)C + [H] | 394.6 |
| isopropenyl | C=C(C)C(=O)C[Si](C)(C)C | C=C(C)C(=O)[CH][Si](C)(C)C + [H] | 396.2 |
| 4-aminophenyl | C[Si](C)(C)CC(=O)c1ccc(N)cc1 | C[Si](C)(C)[CH]C(=O)c1ccc(N)cc1 + [H] | 397.0 |
| acetoxy | CC(=O)OC(=O)C[Si](C)(C)C | CC(=O)OC(=O)[CH][Si](C)(C)C + [H] | 400.7 |
| fluoro | C[Si](C)(C)CC(=O)F | C[Si](C)(C)[CH]C(=O)F + [H] | 405.2 |
| trifluoromethoxy | C[Si](C)(C)CC(=O)OC(F)(F)F | C[Si](C)(C)[CH]C(=O)OC(F)(F)F + [H] | 405.8 |

| substituent | molecule | product | bond dissociation enthalpy (kJ/mol) |
| --- | --- | --- | --- |
| acetamido | CC(=O)Nc1ccccc1OC(C)=O | CC(=O)Nc1ccc[c]c1OC(C)=O + [H] | 476.0 |
| tert-butyl | CC(=O)Oc1ccccc1C(C)(C)C | CC(=O)Oc1[c]cccc1C(C)(C)C + [H] | 476.3 |
| H | phenyl acetate, CC(=O)Oc1ccccc1 | CC(=O)Oc1[c]cccc1 + [H] | 476.6 |
| vinyl | C=Cc1ccccc1OC(C)=O | C=Cc1ccc[c]c1OC(C)=O + [H] | 477.4 |
| acetoxy | CC(=O)Oc1ccccc1OC(C)=O | CC(=O)Oc1[c]cccc1OC(C)=O + [H] | 478.0 |
| methylthio | CSc1ccccc1OC(C)=O | CSc1ccc[c]c1OC(C)=O + [H] | 478.8 |
| ethyl | CCc1ccccc1OC(C)=O | CCc1ccc[c]c1OC(C)=O + [H] | 478.9 |
| cyclopropyl | CC(=O)Oc1ccccc1C1CC1 | CC(=O)Oc1[c]cccc1C1CC1 + [H] | 479.3 |
| hydroxymethyl | CC(=O)Oc1ccccc1CO | CC(=O)Oc1[c]cccc1CO + [H] | 479.3 |
| chloro | CC(=O)Oc1ccccc1Cl | CC(=O)Oc1[c]cccc1Cl + [H] | 480.0 |
| acetyl | CC(=O)Oc1ccccc1C(C)=O | CC(=O)Oc1[c]cccc1C(C)=O + [H] | 480.5 |
| fluoro | CC(=O)Oc1ccccc1F | CC(=O)Oc1[c]cccc1F + [H] | 480.6 |